Enthalpies of isomers, computed (isolated molecules, 298.15 K):

**C20H24ClNO2 (±0.04 eV)**

isomer	ΔH relative to the lowest isomer listed (eV)
CC[N@]1[C@H](C(=O)Oc2cc3c(Cl)cccc3cc2C)[C@H]1C(C)(C)C	0.000
C#Cc1nc(C)c(C(=O)OC)c(C=C)c1[C@H](C)[C@H]1CCCC[C@H]1Cl	1.392

**C9H16O2 (±0.009 eV)**

isomer	ΔH relative to the lowest isomer listed (eV)
OCC/C=C\[C@H](O)C1CCC1	0.000
OCC/C=C/[C@H](O)C1CCC1	0.018

**C19H24N2OS (±0.014 eV)**

isomer	ΔH relative to the lowest isomer listed (eV)
CO[C@]12CCN[C@@]1(N(C)c1cccc3ccccc13)CCCS2	0.000
CO[C@]12CCN[C@]1(N(C)c1cccc3ccccc13)CCCS2	0.114

**C13H21N3O (±0.03 eV)**

isomer	ΔH relative to the lowest isomer listed (eV)
CN(C)C[C@H](N)C(=O)NCCc1ccccc1	0.000
c1coc(CN[C@H]2CCC[C@H]3CNCN[C@@H]32)c1	1.192
CC(C)(C)[C@](C)(c1cncnn1)[C@@H]1CCCO1	1.681
CC(=O)N[C@H]1[C@H]2CCC[C@H]2C[C@H]1/N=N\C1CC1	1.857
c1noc2c1C[C@H](CCC[C@H]1CCCN1)NC2	1.943
CC(C)(C)[C@H]1CCC[C@@H](/C=C/c2nnon2)C1	2.621

**C4H9NO3Si (±0.018 eV)**

isomer	ΔH relative to the lowest isomer listed (eV)
NC(=O)CC(=O)OC[SiH3]	0.000
O=N[C@H]([SiH3])CCC(=O)O	2.310

**C15H16O (±0.03 eV)**

isomer	ΔH relative to the lowest isomer listed (eV)
COc1c(C)cccc1Cc1ccccc1	0.000
C=C/C=C(\C(=O)C(=C)C)c1ccc(C)cc1	1.066

**C15H20FN (±0.012 eV)**

isomer	ΔH relative to the lowest isomer listed (eV)
F[C@H]1CCCNC[C@@H](/C=C/c2ccccc2)C1	0.000
F[C@H]1CCCNC[C@H](/C=C/c2ccccc2)C1	0.103
F[C@H]1CCCNC[C@@H](/C=C\c2ccccc2)C1	0.164
F[C@H]1CCCNC[C@H](/C=C\c2ccccc2)C1	0.188

**C7H8F2N4O4S (±0.012 eV)**

isomer	ΔH relative to the lowest isomer listed (eV)
O=C(N[C@H]1C[C@@H]1S(=O)(=O)CC(F)F)c1nnno1	0.000
O=C(N[C@H]1C[C@H]1S(=O)(=O)CC(F)F)c1nnno1	0.022